Conformers (calculated, gas phase, atoms numbered as in the SMILES, hydrogens last, ±0.004 eV)

CN[C@]12CSCC[C@H]1CC[C@H](Br)C2:

conformer,shape,ΔE (eV)
1,C1-N2-C3-C4 178°,0.000
2,C1-N2-C3-C4 66°,0.053
3,C1-N2-C3-C4 -50°,0.072
4,C1-N2-C3-C4 -63°,0.078
5,C1-N2-C3-C4 46°,0.106

CN[C@]12CSCC[C@@H]1CC[C@@H](Br)C2:

conformer,shape,ΔE (eV)
1,C1-N2-C3-C4 -64°; N2 on C3 axial; C13 on C3 equatorial; C9 on C8 equatorial; N2 on C3 axial; C4 on C3 equatorial; C7 on C8 equatorial; Br12 on C11 equatorial,0.000
2,C1-N2-C3-C4 -64°,0.345

CN[C@]12N[C@](Cl)(OC(F)(F)F)CC[C@]1(NO)CCCCO2:

conformer,shape,ΔE (eV)
1,C1-N2-C3-N4 -64°; N4-C5-O7-C8 77°; C5-O7-C8-F9 91°; C13-C14-N15-O16 -43°; C14-N15-O16-H32 -125°; N2 on C3 axial; O21 on C3 equatorial; Cl6 on C5 equatorial; O7 on C5 axial; N15 on C14 axial; C17 on C14 equatorial,0.000
2,C1-N2-C3-N4 -48°; N4-C5-O7-C8 85°; C5-O7-C8-F9 85°; C13-C14-N15-O16 -70°; C14-N15-O16-H32 129°; N2 on C3 axial; O21 on C3 equatorial; Cl6 on C5 equatorial; O7 on C5 axial; N15 on C14 axial; C17 on C14 equatorial,0.080
3,C1-N2-C3-N4 -61°; N4-C5-O7-C8 -164°; C5-O7-C8-F9 -47°; C13-C14-N15-O16 -70°; C14-N15-O16-H32 126°; N2 on C3 axial; O21 on C3 equatorial; Cl6 on C5 equatorial; O7 on C5 axial; N15 on C14 axial; C17 on C14 equatorial,0.100
4,C1-N2-C3-N4 -57°; N4-C5-O7-C8 -163°; C5-O7-C8-F9 75°; C13-C14-N15-O16 -173°; C14-N15-O16-H32 -60°; N2 on C3 axial; O21 on C3 equatorial; Cl6 on C5 equatorial; O7 on C5 axial; N15 on C14 axial; C17 on C14 equatorial; hydrogen bond O16-H···O21 1.96 Å,0.128
5,C1-N2-C3-N4 -48°; N4-C5-O7-C8 -167°; C5-O7-C8-F9 -42°; C13-C14-N15-O16 -166°; C14-N15-O16-H32 -92°; N2 on C3 axial; O21 on C3 equatorial; Cl6 on C5 equatorial; O7 on C5 axial; N15 on C14 axial; C17 on C14 equatorial; hydrogen bond O16-H···O21 2.28 Å,0.191

CN[C@]12N[C@](Cl)(OC(F)(F)F)CC[C@@]1(NO)CCCCO2:

conformer,shape,ΔE (eV)
1,C1-N2-C3-N4 -54°; N4-C5-O7-C8 -162°; C5-O7-C8-F9 -39°; C13-C14-N15-O16 75°; C14-N15-O16-H32 -129°,0.000
2,C1-N2-C3-N4 -59°; N4-C5-O7-C8 70°; C5-O7-C8-F9 -152°; C13-C14-N15-O16 -31°; C14-N15-O16-H32 -81°; hydrogen bond O16-H···N2 2.20 Å,0.011
3,C1-N2-C3-N4 -62°; N4-C5-O7-C8 -162°; C5-O7-C8-F9 81°; C13-C14-N15-O16 -31°; C14-N15-O16-H32 -83°; hydrogen bond O16-H···N2 2.24 Å,0.021
4,C1-N2-C3-N4 -64°; N4-C5-O7-C8 -161°; C5-O7-C8-F9 -42°; C13-C14-N15-O16 -167°; C14-N15-O16-H32 -129°; hydrogen bond N2-H···O16 1.97 Å,0.058
5,C1-N2-C3-N4 -53°; N4-C5-O7-C8 -162°; C5-O7-C8-F9 -160°; C13-C14-N15-O16 68°; C14-N15-O16-H32 59°,0.128

CN[C@]12N[C@@](Cl)(OC(F)(F)F)CC[C@@]1(NO)CCCCO2:

conformer,shape,ΔE (eV)
1,C1-N2-C3-N4 -56°; N4-C5-O7-C8 159°; C5-O7-C8-F9 -77°; C13-C14-N15-O16 74°; C14-N15-O16-H32 -129°,0.000
2,C1-N2-C3-N4 -63°; N4-C5-O7-C8 -162°; C5-O7-C8-F9 86°; C13-C14-N15-O16 -31°; C14-N15-O16-H32 -83°; hydrogen bond O16-H···N2 2.24 Å,0.027
3,C1-N2-C3-N4 -49°; N4-C5-O7-C8 -69°; C5-O7-C8-F9 29°; C13-C14-N15-O16 73°; C14-N15-O16-H32 -127°,0.125
4,C1-N2-C3-N4 -48°; N4-C5-O7-C8 -159°; C5-O7-C8-F9 85°; C13-C14-N15-O16 73°; C14-N15-O16-H32 -129°; N2 on C3 equatorial; O21 on C3 axial; Cl6 on C5 equatorial; O7 on C5 axial; N15 on C14 axial; C17 on C14 equatorial,0.167
5,C1-N2-C3-N4 -46°; N4-C5-O7-C8 54°; C5-O7-C8-F9 61°; C13-C14-N15-O16 -34°; C14-N15-O16-H32 -72°; hydrogen bond O16-H···N4 2.27 Å,0.204

CN[C@]12NC[C@H](Cl)C[C@@H]1CCC[C@H]2OC:

conformer,shape,ΔE (eV)
1,C1-N2-C3-N4 -40°; C12-C13-O14-C15 -70°,0.000
2,C1-N2-C3-N4 -55°; C12-C13-O14-C15 -72°,0.034
3,C1-N2-C3-N4 -47°; C12-C13-O14-C15 49°,0.103
4,C1-N2-C3-N4 -57°; C12-C13-O14-C15 49°,0.154
5,C1-N2-C3-N4 89°; C12-C13-O14-C15 -73°; hydrogen bond N4-H···O14 2.05 Å,0.193